Enthalpies of isomers of C10H10N2O4, computed (gas phase, 298.15 K, ±0.3 kcal/mol)

isomer: relative enthalpy (kcal/mol)
O=C(CCc1ccccc1)O/N=C/[N+](=O)[O-]: 0.0
O=C(CCc1ccccc1)O/N=C\[N+](=O)[O-]: 2.4